# Heats of reaction, computed (gas phase, 298.15 K, machine-learned potential, ±4 kJ/mol)

reaction	type	reaction enthalpy (kJ/mol)	Gibbs energy of reaction (kJ/mol)
CN(C)c1cccc(CCC(C)(C)C)c1 + methane (C) → ethane (CC) + CC(C)CCc1cccc(N(C)C)c1	exchange of groups with methane	19.1	14.1
CN(C)c1cccc(CCC(C)(C)C)c1 + chlorine (ClCl) → CN(C)c1ccc(Cl)c(CCC(C)(C)C)c1 + hydrogen chloride (Cl)	chlorination of the aromatic ring	-127.0	-123.7
CN(C)c1cccc(CCC(C)(C)C)c1 + nitric acid (O[N+](=O)[O-]) → CN(C)c1cc(CCC(C)(C)C)ccc1[N+](=O)[O-] + water (O)	nitration of the aromatic ring with nitric acid	-105.3	-97.0
CN(C)c1cccc(CCC(C)(C)C)c1 + chlorine (ClCl) → CN(C)c1cccc(C(Cl)CC(C)(C)C)c1 + hydrogen chloride (Cl)	chlorination of a saturated carbon	-125.2	-120.2
CN(C)c1cccc(CCC(C)(C)C)c1 + chlorine (ClCl) → CN(C)c1cccc(CCC(C)(C)CCl)c1 + hydrogen chloride (Cl)	chlorination of a saturated carbon	-123.8	-119.8
CN(C)c1cccc(CCC(C)(C)C)c1 + nitric acid (O[N+](=O)[O-]) → CN(C)c1cc(CCC(C)(C)C)cc([N+](=O)[O-])c1 + water (O)	nitration of the aromatic ring with nitric acid	-135.4	-129.3
CN(C)c1cccc(CCC(C)(C)C)c1 + methane (C) → CCC(C)(C)C + Cc1cccc(N(C)C)c1	exchange of groups with methane	13.4	-0.8
CN(C)c1cccc(CCC(C)(C)C)c1 + chlorine (ClCl) → CN(C)c1cccc(CCC(C)(C)C)c1Cl + hydrogen chloride (Cl)	chlorination of the aromatic ring	-117.7	-111.2
CN(C)c1cccc(CCC2CC2)c1 + nitric acid (O[N+](=O)[O-]) → CN(C)c1cccc(CCC2CC2)c1[N+](=O)[O-] + water (O)	nitration of the aromatic ring with nitric acid	-108.2	-101.1
CN(C)c1cccc(CCC2CC2)c1 + methane (C) → ethylcyclopropane (CCC1CC1) + Cc1cccc(N(C)C)c1	exchange of groups with methane	14.4	0.6
CN(C)c1cccc(CCC2CC2)c1 + methane (C) → methylcyclopropane (CC1CC1) + CCc1cccc(N(C)C)c1	exchange of groups with methane	15.2	4.0
CN(C)c1cccc(CCC2CC2)c1 + chlorine (ClCl) → CN(CCl)c1cccc(CCC2CC2)c1 + hydrogen chloride (Cl)	chlorination of a saturated carbon	-139.7	-136.8
CN(C)c1cccc(CCC2CC2)c1 + nitric acid (O[N+](=O)[O-]) → CN(C)c1cc(CCC2CC2)ccc1[N+](=O)[O-] + water (O)	nitration of the aromatic ring with nitric acid	-105.5	-96.9
CN(C)c1cccc(CCC2CC2)c1 + chlorine (ClCl) → CN(C)c1cc(Cl)cc(CCC2CC2)c1 + hydrogen chloride (Cl)	chlorination of the aromatic ring	-127.2	-124.9
CN(C)c1cccc(CCC2CC2)c1 + chlorine (ClCl) → CN(C)c1cccc(CCC2(Cl)CC2)c1 + hydrogen chloride (Cl)	chlorination of a saturated carbon	-133.2	-127.9
CN(C)c1cccc(CCC2CC2)c1 + hydrogen ([H][H]) → CCCCCc1cccc(N(C)C)c1	opening of the three-membered ring with hydrogen	-149.8	-117.9
CN(C)c1cccc(CCC=O)c1 + nitric acid (O[N+](=O)[O-]) → CN(C)c1cccc(CCC=O)c1[N+](=O)[O-] + water (O)	nitration of the aromatic ring with nitric acid	-107.8	-99.7
CN(C)c1cccc(CCC=O)c1 + methylamine (CN) → CN=CCCc1cccc(N(C)C)c1 + water (O)	imine formation with methylamine	-18.8	-13.7
CN(C)c1cccc(CCC=O)c1 + hydroxylamine (NO) → CN(C)c1cccc(CCC=NO)c1 + water (O)	oxime formation	-50.5	-44.6
CN(C)c1cccc(CCC=O)c1 + water (O) → CN(C)c1cccc(CCC(O)O)c1	hydration of the carbonyl group	-32.2	17.9
CN(C)c1cccc(CCC=O)c1 + chlorine (ClCl) → CN(C)c1ccc(Cl)c(CCC=O)c1 + hydrogen chloride (Cl)	chlorination of the aromatic ring	-127.8	-125.1
CN(C)c1cccc(CCC=O)c1 + methane (C) → propanal (CCC=O) + Cc1cccc(N(C)C)c1	exchange of groups with methane	12.3	-1.1
CN(C)c1cccc(CCC=O)c1 + chlorine (ClCl) → CN(C)c1cc(Cl)cc(CCC=O)c1 + hydrogen chloride (Cl)	chlorination of the aromatic ring	-127.1	-125.1
CN(C)c1cccc(CCC=O)c1 + hydrogen peroxide (OO) → CN(C)c1cccc(CCC(=O)O)c1 + water (O)	oxidation of the C(=O)-H group with hydrogen peroxide	-372.0	-365.5